## Conformers of Br/C=C\[C@H]1C[C@@H]1Br (calculated, isolated molecules, atoms numbered as in the SMILES, hydrogens last, ±0.1 kcal/mol)

| conformer | shape | ΔE (kcal/mol) |
| --- | --- | --- |
| 1 | C2-C3-C4-C5 -143° | 0.00 |
| 2 | C2-C3-C4-C5 74° | 0.26 |